Reaction enthalpies from bond strengths, computed (isolated molecules, 298.15 K, bond dissociation enthalpies in kcal/mol, ±0.5 kcal/mol)

CS(=O)(=O)CCCCCC(=O)O + hydrogen bromide, Br → O=C(O)Br + CCCCCS(C)(=O)=O; broken C-C in CS(=O)(=O)CCCCCC(=O)O 93.5, Br-H in hydrogen bromide, Br 87.2; formed C-Br in O=C(O)Br 68.8, C-H in CCCCCS(C)(=O)=O 101.6; ΔH 180.7 - 170.4 = 10.3 kcal/mol

CN(C)C(=O)C(=O)[Si](C)(C)C + methane, C → CC(=O)[Si](C)(C)C + N,N-dimethylformamide, CN(C)C=O; broken C-C in CN(C)C(=O)C(=O)[Si](C)(C)C 67.8, C-H in methane, C 104.7; formed C-C in CC(=O)[Si](C)(C)C 74.7, C-H in N,N-dimethylformamide, CN(C)C=O 94.3; ΔH 172.5 - 169.0 = 3.5 kcal/mol

C[Si](C)(C)c1c[nH]cn1 + chloromethane, CCl → methane, C + C[Si](C)(C)c1nc[nH]c1Cl; broken H-C in C[Si](C)(C)c1c[nH]cn1 119.3, C-Cl in chloromethane, CCl 83.6; formed H-C in methane, C 104.7, C-Cl in C[Si](C)(C)c1nc[nH]c1Cl 101.5; ΔH 202.9 - 206.2 = -3.3 kcal/mol